Bonds broken and formed (calculated, isolated molecules, 298.15 K, bond dissociation enthalpies in kcal/mol, machine-learned potential, ±0.6 kcal/mol)

CP(C)CCC(Br)c1ccco1 + CCl -> C + CP(C)CC(Cl)C(Br)c1ccco1; broken H-C in CP(C)CCC(Br)c1ccco1 94.8, C-Cl in CCl 83.6; formed H-C in C 104.7, C-Cl in CP(C)CC(Cl)C(Br)c1ccco1 78.2; ΔH 178.4 - 182.9 = -4.5 kcal/mol